Computed positions (Å), relaxed molecules. Atoms in the order of the SMILES, hydrogens last

C/C(O)=C/[S@@](C)=O

C1: at (-2.120, 0.696, -0.981)
C2: at (-0.858, -0.024, -0.644)
O3: at (-1.030, -1.346, -0.546)
C4: at (0.320, 0.608, -0.467)
S5: at (1.816, -0.258, -0.163)
C6: at (1.839, -0.133, 1.629)
O7: at (1.548, -1.707, -0.454)
H8: at (-2.500, 0.334, -1.934)
H9: at (-1.959, 1.769, -1.038)
H10: at (-2.872, 0.482, -0.222)
H11: at (-0.136, -1.758, -0.472)
H12: at (0.407, 1.675, -0.607)
H13: at (2.713, -0.676, 1.981)
H14: at (0.924, -0.578, 2.014)
H15: at (1.908, 0.917, 1.904)

Angles: C1–C2–O3 113°, C1–C2–C4 123°, O3–C2–C4 124°, C2–C4–S5 122°, C4–S5–C6 99°, C4–S5–O7 107°, C6–S5–O7 105°

NCC(=O)O/N=C\O

N1: at (1.493, -0.392, -2.328)
C2: at (0.450, -0.173, -1.354)
C3: at (0.955, -0.124, 0.076)
O4: at (2.097, -0.258, 0.406)
O5: at (0.038, 0.085, 1.073)
N6: at (-1.298, 0.236, 0.600)
C7: at (-2.045, 0.415, 1.621)
O8: at (-1.669, 0.455, 2.896)
H9: at (1.980, -1.255, -2.122)
H10: at (2.191, 0.337, -2.252)
H11: at (-0.304, -0.955, -1.423)
H12: at (-0.076, 0.757, -1.565)
H13: at (-3.101, 0.548, 1.451)
H14: at (-0.711, 0.325, 2.923)

Angles: N1–C2–C3 114°, C2–C3–O4 125°, C2–C3–O5 118°, O4–C3–O5 117°, C3–O5–N6 114°, O5–N6–C7 107°, N6–C7–O8 127°